Calculated positions (Å) and forces (eV/Å, ±0.009), one bond to hydrogen stretched or pressed. Atoms in the order of the SMILES, hydrogens last

| molecule | bond | relaxed length (Å) | length (Å) | force on H, away from its neighbour (eV/Å) | energy above the relaxed shape (eV) |
| --- | --- | --- | --- | --- | --- |
| CCC(O)(O)CS(C)(=O)=O | C8–H21 | 1.088 | 1.305 | -4.074 | 0.541 |
| CO/C=C/C(=O)CCF | C3–H13 | 1.081 | 0.994 | 3.941 | 0.157 |
| CP(C)[C@H](Br)Cc1ccncc1 | C4–H19 | 1.091 | 1.417 | -4.361 | 0.974 |
| O=C(CC1CC1)OC(=O)C[C@H]1CO1 | C3–H14 | 1.093 | 0.962 | 6.252 | 0.359 |
| CN(C)C(=O)C[S@](C)=O | C1–H12 | 1.083 | 1.192 | -2.757 | 0.165 |
| F[C@H]1COOO1 | C3–H9 | 1.086 | 1.411 | -4.634 | 1.017 |

# CCC(O)(O)CS(C)(=O)=O

{"atoms": ["C", "C", "C", "O", "O", "C", "S", "C", "O", "O", "H", "H", "H", "H", "H", "H", "H", "H", "H", "H", "H", "H"],
 "positions": [[2.483, -1.687, 0.547], [1.08, -1.303, 0.996], [0.336, -0.467, -0.038], [0.257, -1.225, -1.203], [0.999, 0.764, -0.279], [-1.045, -0.091, 0.503], [-2.082, 0.855, -0.593], [-1.503, 2.516, -0.493], [-3.409, 0.817, -0.054], [-1.852, 0.383, -1.937], [2.956, -2.323, 1.292], [2.452, -2.227, -0.396], [3.116, -0.808, 0.427], [1.122, -0.733, 1.924], [0.491, -2.202, 1.182], [-0.376, -0.789, -1.794], [1.807, 0.55, -0.754], [-1.627, -0.994, 0.686], [-0.965, 0.471, 1.432], [-0.46, 2.544, -0.788], [-2.256, 3.187, -1.321], [-1.647, 2.874, 0.522]],
 "forces": [[-0.022, -0.023, -0.014], [0.0, -0.012, -0.018], [-0.014, 0.023, -0.009], [-0.008, -0.003, -0.019], [0.005, 0.009, 0.004], [0.043, 0.015, 0.029], [-0.212, 0.153, -0.23], [-2.053, 1.807, -2.251], [0.054, -0.037, 0.008], [0.012, -0.023, 0.064], [0.002, 0.001, 0.001], [0.002, 0.008, 0.021], [0.017, 0.015, -0.002], [0.004, 0.009, 0.014], [0.0, -0.005, 0.002], [0.012, -0.006, 0.018], [-0.006, 0.002, -0.002], [-0.016, 0.001, 0.001], [0.005, -0.009, 0.004], [-0.054, 0.095, -0.125], [2.33, -2.129, 2.576], [-0.101, 0.109, -0.072]]}

# CO/C=C/C(=O)CCF

{"atoms": ["C", "O", "C", "C", "C", "O", "C", "C", "F", "H", "H", "H", "H", "H", "H", "H", "H", "H"],
 "positions": [[-1.428, 3.044, -0.488], [-2.313, 1.969, -0.206], [-1.75, 0.776, -0.014], [-0.444, 0.462, -0.057], [-0.051, -0.936, 0.189], [-0.854, -1.82, 0.435], [1.429, -1.231, 0.12], [1.726, -2.683, 0.403], [3.098, -2.886, 0.306], [-2.05, 3.924, -0.606], [-0.729, 3.187, 0.336], [-0.877, 2.85, -1.408], [-2.424, 0.071, 0.18], [0.328, 1.186, -0.263], [1.798, -0.957, -0.87], [1.952, -0.592, 0.834], [1.237, -3.338, -0.314], [1.413, -2.965, 1.406]],
 "forces": [[-0.041, -0.003, 0.005], [0.028, 0.109, -0.018], [2.625, 2.586, -0.726], [0.05, 0.028, -0.006], [-0.011, 0.044, -0.016], [-0.015, -0.004, 0.006], [-0.018, -0.032, 0.009], [0.004, 0.009, -0.002], [0.002, 0.0, 0.004], [0.015, -0.007, 0.001], [0.001, 0.005, 0.002], [0.01, 0.002, -0.009], [-2.7, -2.767, 0.765], [0.025, 0.008, -0.007], [0.002, 0.005, -0.013], [0.012, 0.014, 0.01], [0.004, 0.006, 0.004], [0.003, -0.004, -0.009]]}

# CP(C)[C@H](Br)Cc1ccncc1

{"atoms": ["C", "P", "C", "C", "Br", "C", "C", "C", "C", "N", "C", "C", "H", "H", "H", "H", "H", "H", "H", "H", "H", "H", "H", "H", "H"],
 "positions": [[-2.994, -0.849, -1.95], [-1.718, -1.648, -0.911], [-0.632, -2.343, -2.21], [-0.741, -0.184, -0.349], [-0.197, 1.067, -1.771], [0.494, -0.605, 0.447], [1.119, 0.527, 1.211], [0.532, 1.0, 2.383], [1.118, 2.064, 3.055], [2.233, 2.676, 2.646], [2.791, 2.216, 1.525], [2.28, 1.158, 0.782], [-3.628, -0.217, -1.329], [-2.558, -0.249, -2.747], [-3.619, -1.63, -2.383], [-1.185, -3.125, -2.73], [0.248, -2.802, -1.762], [-0.321, -1.585, -2.93], [-1.596, 0.599, 0.466], [1.223, -1.054, -0.227], [0.173, -1.378, 1.151], [-0.368, 0.544, 2.773], [0.677, 2.44, 3.968], [3.692, 2.72, 1.203], [2.778, 0.839, -0.123]],
 "forces": [[-0.003, -0.041, -0.008], [-0.189, 0.134, 0.145], [0.089, 0.079, -0.025], [-2.228, 2.179, 2.053], [-0.054, -0.046, 0.123], [-0.242, 0.216, 0.237], [0.026, 0.005, 0.026], [0.024, -0.001, -0.014], [0.002, -0.034, -0.023], [0.011, 0.012, 0.006], [0.001, 0.023, 0.003], [-0.008, -0.033, -0.02], [0.011, 0.003, 0.013], [0.002, 0.005, 0.002], [0.008, 0.007, -0.002], [-0.027, -0.013, 0.002], [-0.007, 0.003, -0.002], [-0.003, -0.024, -0.002], [2.612, -2.505, -2.437], [-0.013, 0.016, -0.083], [-0.003, 0.003, -0.021], [-0.012, -0.003, 0.004], [-0.009, 0.01, 0.013], [0.013, 0.001, -0.002], [0.0, 0.005, 0.008]]}

# O=C(CC1CC1)OC(=O)C[C@H]1CO1

{"atoms": ["O", "C", "C", "C", "C", "C", "O", "C", "O", "C", "C", "C", "O", "H", "H", "H", "H", "H", "H", "H", "H", "H", "H", "H", "H"],
 "positions": [[2.134, -0.389, 1.27], [1.254, 0.329, 0.885], [0.117, 0.831, 1.734], [-0.728, 1.917, 1.135], [-2.152, 2.046, 1.596], [-1.847, 1.539, 0.212], [1.199, 0.802, -0.397], [1.953, 0.174, -1.383], [2.606, 0.839, -2.124], [1.732, -1.313, -1.5], [0.269, -1.652, -1.592], [-0.248, -2.894, -1.022], [-0.464, -1.64, -0.364], [-0.423, 0.053, 1.904], [0.549, 1.127, 2.691], [-0.21, 2.839, 0.908], [-2.505, 1.332, 2.326], [-2.565, 3.038, 1.695], [-2.055, 2.192, -0.622], [-1.984, 0.486, 0.018], [2.163, -1.801, -0.628], [2.254, -1.642, -2.395], [-0.273, -1.207, -2.42], [-1.138, -3.344, -1.44], [0.437, -3.559, -0.513]],
 "forces": [[-0.048, -0.003, -0.011], [0.127, 0.105, -0.005], [3.366, 4.743, -1.039], [0.05, 0.117, -0.03], [-0.005, -0.004, 0.01], [0.011, 0.008, 0.001], [0.004, -0.014, -0.014], [0.039, 0.015, -0.035], [-0.026, -0.029, 0.031], [-0.002, 0.032, -0.004], [-0.016, -0.022, 0.008], [0.016, 0.035, 0.011], [0.007, 0.002, -0.006], [-3.554, -5.019, 1.128], [0.059, 0.081, -0.041], [-0.016, 0.01, -0.004], [-0.005, 0.008, -0.006], [0.007, -0.024, 0.004], [0.004, -0.009, 0.008], [-0.011, -0.009, -0.001], [0.008, -0.004, 0.007], [-0.002, -0.001, 0.0], [-0.001, -0.001, -0.006], [-0.008, -0.014, -0.003], [-0.005, -0.001, -0.003]]}

# CN(C)C(=O)C[S@](C)=O

{"atoms": ["C", "N", "C", "C", "O", "C", "S", "C", "O", "H", "H", "H", "H", "H", "H", "H", "H", "H", "H", "H"],
 "positions": [[-0.62, -1.923, 0.187], [0.195, -0.9, 0.817], [0.339, -1.0, 2.256], [0.857, 0.08, 0.163], [1.514, 0.945, 0.733], [0.773, 0.111, -1.349], [-0.639, 1.051, -2.009], [-0.397, 2.557, -1.07], [-1.88, 0.42, -1.497], [-1.44, -2.164, 0.861], [-0.044, -2.834, 0.008], [-1.109, -1.521, -0.823], [-0.618, -0.817, 2.745], [0.679, -2.003, 2.521], [1.065, -0.267, 2.589], [0.699, -0.87, -1.815], [1.665, 0.617, -1.711], [-1.203, 3.223, -1.373], [-0.45, 2.342, -0.006], [0.57, 2.988, -1.32]],
 "forces": [[-0.981, 0.817, -2.112], [-0.032, 0.016, -0.097], [-0.029, -0.041, 0.011], [-0.001, -0.008, -0.012], [0.005, 0.006, 0.012], [0.011, -0.042, -0.024], [0.014, 0.021, -0.001], [-0.034, 0.029, -0.003], [-0.017, 0.018, -0.02], [-0.042, 0.034, -0.062], [-0.025, 0.04, -0.062], [1.079, -0.934, 2.36], [0.013, 0.001, -0.002], [-0.001, 0.01, 0.004], [0.0, 0.013, -0.001], [0.008, 0.034, 0.015], [0.007, 0.014, -0.01], [0.023, -0.017, 0.002], [-0.005, -0.004, 0.003], [0.005, -0.005, -0.001]]}

# F[C@H]1COOO1

{"atoms": ["F", "C", "C", "O", "O", "O", "H", "H", "H"],
 "positions": [[-0.624, -1.704, -0.263], [-0.722, -0.373, 0.051], [0.653, 0.133, 0.515], [0.928, 1.206, -0.366], [0.305, 0.744, -1.561], [-1.022, 0.394, -1.056], [-1.543, -0.258, 0.753], [1.374, -0.675, 0.403], [0.651, 0.655, 1.826]],
 "forces": [[0.059, 0.05, 0.002], [-0.153, 0.067, 0.169], [-0.004, 1.597, 3.481], [0.072, -0.003, 0.386], [-0.041, -0.072, -0.009], [-0.025, -0.017, 0.01], [0.011, -0.002, -0.02], [0.058, 0.097, 0.284], [0.022, -1.715, -4.305]]}